Computed enthalpies of isomers (isolated molecules, 298.15 K)

**C9H18FN3O2 (±0.2 kcal/mol)**

{"isomer": "CO[C@H](N[C@]1(F)C[C@@H]1C)/C(=N\\O)N(C)C", "delta_h_relative_to_the_lowest_isomer_listed_kcal_per_mol": 0.0}
{"isomer": "CO[C@H](N[C@]1(F)C[C@H]1C)/C(=N\\O)N(C)C", "delta_h_relative_to_the_lowest_isomer_listed_kcal_per_mol": 0.6}
{"isomer": "CO[C@H](N[C@@]1(F)C[C@H]1C)/C(=N/O)N(C)C", "delta_h_relative_to_the_lowest_isomer_listed_kcal_per_mol": 1.3}
{"isomer": "CO[C@H](N[C@]1(F)C[C@@H]1C)/C(=N/O)N(C)C", "delta_h_relative_to_the_lowest_isomer_listed_kcal_per_mol": 1.3}

**C5H8ClNO (±0.4 kcal/mol)**

{"isomer": "O=C1C[C@H](Cl)CCN1", "delta_h_relative_to_the_lowest_isomer_listed_kcal_per_mol": 0.0}
{"isomer": "O=CN1CC[C@H](Cl)C1", "delta_h_relative_to_the_lowest_isomer_listed_kcal_per_mol": 11.3}
{"isomer": "CC(=O)N/C=C\\CCl", "delta_h_relative_to_the_lowest_isomer_listed_kcal_per_mol": 14.1}
{"isomer": "N#CCC[C@H](Cl)CO", "delta_h_relative_to_the_lowest_isomer_listed_kcal_per_mol": 20.0}
{"isomer": "C=CCNC(=O)CCl", "delta_h_relative_to_the_lowest_isomer_listed_kcal_per_mol": 20.6}
{"isomer": "CC(=O)C/C=N/CCl", "delta_h_relative_to_the_lowest_isomer_listed_kcal_per_mol": 29.9}
{"isomer": "CC(=O)C/N=C/CCl", "delta_h_relative_to_the_lowest_isomer_listed_kcal_per_mol": 30.7}
{"isomer": "NCCC(=O)/C=C/Cl", "delta_h_relative_to_the_lowest_isomer_listed_kcal_per_mol": 31.2}
{"isomer": "OC/C=C/C=N/CCl", "delta_h_relative_to_the_lowest_isomer_listed_kcal_per_mol": 45.3}
{"isomer": "C=CO[C@H](N)/C=C/Cl", "delta_h_relative_to_the_lowest_isomer_listed_kcal_per_mol": 49.1}
{"isomer": "C=C(C)C[C@H](Cl)N=O", "delta_h_relative_to_the_lowest_isomer_listed_kcal_per_mol": 79.2}
{"isomer": "C=CC[C@H](CCl)N=O", "delta_h_relative_to_the_lowest_isomer_listed_kcal_per_mol": 81.2}

**C11H12O3 (±0.2 kcal/mol)**

{"isomer": "C=CC/C=C/C(=O)OCc1ccco1", "delta_h_relative_to_the_lowest_isomer_listed_kcal_per_mol": 0.0}
{"isomer": "C=CC/C=C\\C(=O)OCc1ccco1", "delta_h_relative_to_the_lowest_isomer_listed_kcal_per_mol": 1.7}

**C11H15N5O4S (±0.9 kcal/mol)**

{"isomer": "CC(C)(C)[C@](O)([C@H](O)c1nc(C(=O)O)cs1)n1cnnn1", "delta_h_relative_to_the_lowest_isomer_listed_kcal_per_mol": 0.0}
{"isomer": "C[C@H](Oc1nc([C@H](C)c2nnco2)ns1)O[C@@H](C)/C=N\\O", "delta_h_relative_to_the_lowest_isomer_listed_kcal_per_mol": 42.5}
{"isomer": "NCC(=O)CC/C(=N\\O)[C@]1(C=O)Cc2nnsc2N[C@@H]1O", "delta_h_relative_to_the_lowest_isomer_listed_kcal_per_mol": 48.5}
{"isomer": "O=C(N[C@H]1C[C@H]2CCSCC[C@]2([N+](=O)[O-])O1)n1ccnn1", "delta_h_relative_to_the_lowest_isomer_listed_kcal_per_mol": 55.4}

**C14H26N2O3 (±0.8 kcal/mol)**

{"isomer": "C[C@H](NO)O[C@]1(C(N)=O)CCCC[C@@H]2CCCC[C@H]21", "delta_h_relative_to_the_lowest_isomer_listed_kcal_per_mol": 0.0}
{"isomer": "C[C@]12CCCCC[C@H]1[C@H](C[C@H](O)/C=N\\O)[C@@H](CO)N2", "delta_h_relative_to_the_lowest_isomer_listed_kcal_per_mol": 17.6}
{"isomer": "CO[C@H]1CCCC[C@H]1CC[C@@H]1CCC[C@@H]([N+](=O)[O-])N1", "delta_h_relative_to_the_lowest_isomer_listed_kcal_per_mol": 37.9}

**C9H18O3Si (±0.6 kcal/mol)**

{"isomer": "CC(=O)O[C@H](C[Si](C)(C)C)C(C)=O", "delta_h_relative_to_the_lowest_isomer_listed_kcal_per_mol": 0.0}
{"isomer": "CC(=O)C[C@H](OC(C)=O)[Si](C)(C)C", "delta_h_relative_to_the_lowest_isomer_listed_kcal_per_mol": 2.7}
{"isomer": "C[Si](C)(C)CC(=O)C(=O)CCCO", "delta_h_relative_to_the_lowest_isomer_listed_kcal_per_mol": 13.7}
{"isomer": "C[Si](C)(C)/C=C/C(=O)OCCCO", "delta_h_relative_to_the_lowest_isomer_listed_kcal_per_mol": 17.7}
{"isomer": "COCCC(=O)C(=O)C[Si](C)(C)C", "delta_h_relative_to_the_lowest_isomer_listed_kcal_per_mol": 23.9}
{"isomer": "COCCOC(=O)/C=C/[Si](C)(C)C", "delta_h_relative_to_the_lowest_isomer_listed_kcal_per_mol": 30.7}